## Conformers (computed, gas phase, atoms numbered as in the SMILES, hydrogens last, machine-learned potential, ±0.1 kcal/mol)

### C1CSCC[C@H](C[C@H]2CCCC[C@H]3CCCC[C@@H]32)C1

| conformer | shape | relative energy (kcal/mol) |
| --- | --- | --- |
| 1 | C5-C6-C7-C8 153°; C6-C7-C8-C9 157°; C12 on C13 equatorial; C8 on C18 equatorial | 0.00 |
| 2 | C5-C6-C7-C8 57°; C6-C7-C8-C9 58°; C12 on C13 equatorial; C8 on C18 equatorial | 0.32 |
| 3 | C5-C6-C7-C8 167°; C6-C7-C8-C9 101°; C12 on C13 equatorial; C8 on C18 equatorial | 2.52 |
| 4 | C5-C6-C7-C8 167°; C6-C7-C8-C9 102°; C12 on C13 equatorial; C8 on C18 equatorial | 2.55 |
| 5 | C5-C6-C7-C8 70°; C6-C7-C8-C9 60°; C12 on C13 equatorial; C8 on C18 equatorial | 2.88 |

### C=C(C(=O)C(=O)CC(=O)O)n1nnnc1OC(F)(F)F

| conformer | shape | relative energy (kcal/mol) |
| --- | --- | --- |
| 1 | C1-C2-C3-O4 -162°; C2-C3-C5-O6 35°; C3-C5-C7-C8 64°; C5-C7-C8-O9 4°; C7-C8-O10-H25 -180° | 0.00 |
| 2 | C1-C2-C3-O4 -9°; C2-C3-C5-O6 -56°; C3-C5-C7-C8 -50°; C5-C7-C8-O9 34°; C7-C8-O10-H25 -179° | 1.65 |
| 3 | C1-C2-C3-O4 -30°; C2-C3-C5-O6 -36°; C3-C5-C7-C8 169°; C5-C7-C8-O9 -94°; C7-C8-O10-H25 -177° | 2.05 |
| 4 | C1-C2-C3-O4 29°; C2-C3-C5-O6 35°; C3-C5-C7-C8 -166°; C5-C7-C8-O9 -106°; C7-C8-O10-H25 -177° | 2.27 |

### CC[C@H](N)CN(C)C

| conformer | shape | relative energy (kcal/mol) |
| --- | --- | --- |
| 1 | C1-C2-C3-N4 -62°; C2-C3-N4-H15 -168°; C2-C3-C5-N6 180°; C3-C5-N6-C7 -163° | 0.00 |
| 2 | C1-C2-C3-N4 63°; C2-C3-N4-H15 -170°; C2-C3-C5-N6 -178°; C3-C5-N6-C7 -165° | 0.98 |
| 3 | C1-C2-C3-N4 -65°; C2-C3-N4-H15 62°; C2-C3-C5-N6 -60°; C3-C5-N6-C7 169° | 2.03 |
| 4 | C1-C2-C3-N4 65°; C2-C3-N4-H15 179°; C2-C3-C5-N6 -53°; C3-C5-N6-C7 170° | 2.31 |
| 5 | C1-C2-C3-N4 66°; C2-C3-N4-H15 174°; C2-C3-C5-N6 -52°; C3-C5-N6-C7 172° | 2.42 |

### C=CCCSSCc1ccccc1

| conformer | shape | relative energy (kcal/mol) |
| --- | --- | --- |
| 1 | C1-C2-C3-C4 -117°; C2-C3-C4-S5 -176°; C3-C4-S5-S6 58°; C4-S5-S6-C7 87°; S5-S6-C7-C8 -60° | 0.00 |
| 2 | C1-C2-C3-C4 -111°; C2-C3-C4-S5 -179°; C3-C4-S5-S6 -57°; C4-S5-S6-C7 -87°; S5-S6-C7-C8 60° | 0.20 |
| 3 | C1-C2-C3-C4 -117°; C2-C3-C4-S5 -63°; C3-C4-S5-S6 -58°; C4-S5-S6-C7 -88°; S5-S6-C7-C8 60° | 0.51 |
| 4 | C1-C2-C3-C4 117°; C2-C3-C4-S5 176°; C3-C4-S5-S6 -176°; C4-S5-S6-C7 90°; S5-S6-C7-C8 -58° | 0.76 |
| 5 | C1-C2-C3-C4 -125°; C2-C3-C4-S5 68°; C3-C4-S5-S6 176°; C4-S5-S6-C7 92°; S5-S6-C7-C8 -58° | 0.88 |

### N#C[C@H]1CCC[C@H]1OO

| conformer | shape | relative energy (kcal/mol) |
| --- | --- | --- |
| 1 | C6-C7-O8-O9 60°; C7-O8-O9-H18 111° | 0.00 |
| 2 | C6-C7-O8-O9 -174°; C7-O8-O9-H18 -111° | 0.12 |
| 3 | C6-C7-O8-O9 -160°; C7-O8-O9-H18 -95° | 0.47 |
| 4 | C6-C7-O8-O9 -69°; C7-O8-O9-H18 -121° | 1.60 |
| 5 | C6-C7-O8-O9 -67°; C7-O8-O9-H18 118° | 2.93 |

### N#C[C@H]1CCC[C@@H]1OO

| conformer | shape | relative energy (kcal/mol) |
| --- | --- | --- |
| 1 | C6-C7-O8-O9 -179°; C7-O8-O9-H18 -111° | 0.00 |
| 2 | C6-C7-O8-O9 -58°; C7-O8-O9-H18 128° | 1.73 |
| 3 | C6-C7-O8-O9 74°; C7-O8-O9-H18 -125° | 1.82 |
| 4 | C6-C7-O8-O9 73°; C7-O8-O9-H18 -118° | 2.17 |
| 5 | C6-C7-O8-O9 66°; C7-O8-O9-H18 117° | 2.39 |